**Tautomeric equilibria (calculated, gas phase, 298.15 K, ±0.5 kcal/mol)**

tautomer A: tautomer B; ΔH (A to B) (kcal/mol); ΔG (A to B) (kcal/mol)
- C=C(O)c1cnccc1CO: CC(=O)c1cnccc1CO; -12.6; -12.8
- OC(O)=CC1CCCCC1: carboxymethylcyclohexane (O=C(O)CC1CCCCC1); -26.2; -25.6